Enthalpies of homolysis (calculated, gas phase, 298.15 K, some bonds left out, from a machine-learned potential, ±0.5 kcal/mol)

**C=CCC(=C[SiH3])C1CC1**

bond	radicals formed	enthalpy of homolysis (kcal/mol)
C-H	[CH]=CCC(=C[SiH3])C1CC1 + hydrogen atom ([H])	111.2
C-H	C=CCC(=C[SiH3])C1[CH]C1 + hydrogen atom ([H])	108.4
C-H	C=[C]CC(=C[SiH3])C1CC1 + hydrogen atom ([H])	108.0
C-C	C=CC[C]=C[SiH3] + [CH]1CC1	105.5
C-H	C=CCC(=[C][SiH3])C1CC1 + hydrogen atom ([H])	102.7
C-Si	[CH]=C(CC=C)C1CC1 + [SiH3]	97.7
C-H	C=CCC(=C[SiH3])[C]1CC1 + hydrogen atom ([H])	94.0
Si-H	C=CCC(=C[SiH2])C1CC1 + hydrogen atom ([H])	89.5
C-C	vinyl radical ([CH]=C) + [CH2]C(=C[SiH3])C1CC1	86.0
C-C	allyl radical ([CH2]C=C) + [SiH3]C=[C]C1CC1	80.4
C-H	C=C[CH]C(=C[SiH3])C1CC1 + hydrogen atom ([H])	76.6

**C=CCC=C(B(O)O)C1CC1**

bond	radicals formed	enthalpy of homolysis (kcal/mol)
B-O	C=CCC=C([B]O)C1CC1 + hydroxyl radical ([OH])	148.0
O-H	C=CCC=C(B([O])O)C1CC1 + hydrogen atom ([H])	113.3
C-H	[CH]=CCC=C(B(O)O)C1CC1 + hydrogen atom ([H])	111.9
C-B	C=CCC=[C]C1CC1 + O[B]O	111.7
C-H	C=CCC=C(B(O)O)C1[CH]C1 + hydrogen atom ([H])	108.0
C-H	C=[C]CC=C(B(O)O)C1CC1 + hydrogen atom ([H])	106.9
C-H	C=CC[C]=C(B(O)O)C1CC1 + hydrogen atom ([H])	106.1
C-C	C=CCC=[C]B(O)O + [CH]1CC1	102.5
C-H	C=CCC=C(B(O)O)[C]1CC1 + hydrogen atom ([H])	93.4
C-C	allyl radical ([CH2]C=C) + [CH]=C(B(O)O)C1CC1	84.2
C-C	vinyl radical ([CH]=C) + [CH2]C=C(B(O)O)C1CC1	83.7
C-H	C=C[CH]C=C(B(O)O)C1CC1 + hydrogen atom ([H])	73.1

**C=CCC=C(NC(C)=O)C1CC1**

bond	radicals formed	enthalpy of homolysis (kcal/mol)
C-H	C=CC[C]=C(NC(C)=O)C1CC1 + hydrogen atom ([H])	110.3
C-C	C=CCC=[C]NC(C)=O + [CH]1CC1	108.6
C-H	C=CCC=C(NC(C)=O)C1[CH]C1 + hydrogen atom ([H])	108.4
C-H	C=[C]CC=C(NC(C)=O)C1CC1 + hydrogen atom ([H])	107.6
C-N	C=CCC=[C]C1CC1 + CC([NH])=O	105.7
C-H	[CH2]C(=O)NC(=CCC=C)C1CC1 + hydrogen atom ([H])	98.2
C-H	C=CCC=C(NC(C)=O)[C]1CC1 + hydrogen atom ([H])	96.9
N-H	C=CCC=C([N]C(C)=O)C1CC1 + hydrogen atom ([H])	92.1
C-C	C=CCC=C(N[C]=O)C1CC1 + methyl radical ([CH3])	87.6
C-C	allyl radical ([CH2]C=C) + [CH]=C(NC(C)=O)C1CC1	87.1
C-C	vinyl radical ([CH]=C) + [CH2]C=C(NC(C)=O)C1CC1	84.0
C-N	C=CCC=C([NH])C1CC1 + acetyl radical (C[C]=O)	78.3
C-H	C=C[CH]C=C(NC(C)=O)C1CC1 + hydrogen atom ([H])	74.1

**CC#CC=C(C(=O)OC)C1CC1**

bond	radicals formed	enthalpy of homolysis (kcal/mol)
C-C	[C]#CC + [CH]=C(C(=O)OC)C1CC1	138.6
C-C	methyl radical ([CH3]) + [C]#CC=C(C(=O)OC)C1CC1	121.8
C-C	CC#CC=[C]C(=O)OC + [CH]1CC1	112.8
C-H	CC#CC=C(C(=O)OC)C1[CH]C1 + hydrogen atom ([H])	108.1
C-C	CC#CC=[C]C1CC1 + CO[C]=O	102.5
C-H	CC#C[C]=C(C(=O)OC)C1CC1 + hydrogen atom ([H])	100.4
C-H	[CH2]OC(=O)C(=CC#CC)C1CC1 + hydrogen atom ([H])	99.2
C-O	CC#CC=C([C]=O)C1CC1 + methoxy radical (C[O])	98.3
C-H	CC#CC=C([C]1CC1)C(=O)OC + hydrogen atom ([H])	90.9
C-H	[CH2]C#CC=C(C(=O)OC)C1CC1 + hydrogen atom ([H])	86.2
C-O	CC#CC=C(C([O])=O)C1CC1 + methyl radical ([CH3])	85.8

**CC#CC=C(C1CC1)P(C)C**

bond	radicals formed	enthalpy of homolysis (kcal/mol)
C-C	[C]#CC + [CH]=C(C1CC1)P(C)C	136.0
C-C	methyl radical ([CH3]) + [C]#CC=C(C1CC1)P(C)C	118.8
C-H	CC#CC=C(C1[CH]C1)P(C)C + hydrogen atom ([H])	109.1
C-C	CC#CC=[C]P(C)C + [CH]1CC1	102.4
C-H	CC#C[C]=C(C1CC1)P(C)C + hydrogen atom ([H])	98.2
C-H	[CH2]P(C)C(=CC#CC)C1CC1 + hydrogen atom ([H])	96.8
C-H	CC#CC=C([C]1CC1)P(C)C + hydrogen atom ([H])	91.5
C-H	[CH2]C#CC=C(C1CC1)P(C)C + hydrogen atom ([H])	86.1
C-P	CC#CC=[C]C1CC1 + C[P]C	81.5
C-P	CC#CC=C([P]C)C1CC1 + methyl radical ([CH3])	68.0

**CC#CC=C(CC(C)=O)C1CC1**

bond	radicals formed	enthalpy of homolysis (kcal/mol)
C-C	[C]#CC + [CH]=C(CC(C)=O)C1CC1	140.7
C-C	methyl radical ([CH3]) + [C]#CC=C(CC(C)=O)C1CC1	119.1
C-C	CC#CC=[C]CC(C)=O + [CH]1CC1	111.9
C-H	CC#CC=C(CC(C)=O)C1[CH]C1 + hydrogen atom ([H])	108.9
C-H	CC#C[C]=C(CC(C)=O)C1CC1 + hydrogen atom ([H])	102.1
C-H	[CH2]C(=O)CC(=CC#CC)C1CC1 + hydrogen atom ([H])	96.0
C-C	CC#CC=[C]C1CC1 + [CH2]C(C)=O	94.9
C-H	CC#CC=C(CC(C)=O)[C]1CC1 + hydrogen atom ([H])	91.7
C-H	[CH2]C#CC=C(CC(C)=O)C1CC1 + hydrogen atom ([H])	87.2
C-C	CC#CC=C(C[C]=O)C1CC1 + methyl radical ([CH3])	85.0
C-H	CC#CC=C([CH]C(C)=O)C1CC1 + hydrogen atom ([H])	81.2
C-C	[CH2]C(=CC#CC)C1CC1 + acetyl radical (C[C]=O)	67.0

**CC(=CS)C1CC1**

bond	radicals formed	enthalpy of homolysis (kcal/mol)
C-H	CC(=CS)C1[CH]C1 + hydrogen atom ([H])	108.7
C-C	C[C]=CS + [CH]1CC1	108.0
C-H	CC(=[C]S)C1CC1 + hydrogen atom ([H])	104.4
C-C	methyl radical ([CH3]) + SC=[C]C1CC1	97.3
C-H	CC(=CS)[C]1CC1 + hydrogen atom ([H])	93.2
C-S	[CH]=C(C)C1CC1 + sulfanyl radical ([SH])	87.4
C-H	[CH2]C(=CS)C1CC1 + hydrogen atom ([H])	85.2
S-H	CC(=C[S])C1CC1 + hydrogen atom ([H])	77.1

**CC(=O)CC(=C[SiH3])C1CC1**

bond	radicals formed	enthalpy of homolysis (kcal/mol)
C-H	CC(=O)CC(=C[SiH3])C1[CH]C1 + hydrogen atom ([H])	108.3
C-C	CC(=O)C[C]=C[SiH3] + [CH]1CC1	106.1
C-H	CC(=O)CC(=[C][SiH3])C1CC1 + hydrogen atom ([H])	102.4
C-Si	[CH]=C(CC(C)=O)C1CC1 + [SiH3]	97.7
C-H	[CH2]C(=O)CC(=C[SiH3])C1CC1 + hydrogen atom ([H])	96.0
C-H	CC(=O)CC(=C[SiH3])[C]1CC1 + hydrogen atom ([H])	94.4
C-C	[CH2]C(C)=O + [SiH3]C=[C]C1CC1	89.2
Si-H	CC(=O)CC(=C[SiH2])C1CC1 + hydrogen atom ([H])	89.2
C-C	methyl radical ([CH3]) + O=[C]CC(=C[SiH3])C1CC1	84.8
C-H	CC(=O)[CH]C(=C[SiH3])C1CC1 + hydrogen atom ([H])	84.3
C-C	acetyl radical (C[C]=O) + [CH2]C(=C[SiH3])C1CC1	68.9